## Isomers, calculated (gas phase, 298.15 K)

### C11H18S (±0.01 eV)

isomer: enthalpy above the lowest of these (eV)
C1CC[C@]23CCC[C@@H]2SC[C@H]3C1: 1.272
C1CC[C@]23CCC[C@@H]2SC[C@@H]3C1: 0.359
C1CC[C@]23CCC[C@H]2SC[C@H]3C1: 0.024
C1CC[C@]23CCC[C@H]2SC[C@@H]3C1: 0.000

### C12H11N3O (±0.011 eV)

CC(=O)N/C=C\C=N/c1ccc(C#N)cc1: 0.356
CC(=O)N/C=C/C=N\c1ccc(C#N)cc1: 0.254
CC(=O)N/C=C/C=N/c1ccc(C#N)cc1: 0.222
CC(=O)N/C=C\C=N\c1ccc(C#N)cc1: 0.000

### C14H19FN2O (±0.03 eV)

CC(C)(C)c1cccc(/N=C(/F)[C@H]2CNCO2)c1: 1.148
C=C[C@H]1C[C@@H](F)C[C@H](OCc2nccc(C)n2)C1: 1.142
CC(=O)N[C@H](Cc1cccc(F)c1)[C@H]1CCCN1: 0.000

### C7H14N2O2S (±0.01 eV)

CC(=O)N[C@H]1C[C@H](N)[C@H](O)CS1: 0.142
CC(=O)N[C@H]1C[C@H](N)[C@@H](O)CS1: 0.070
CC(=O)N[C@H]1C[C@@H](N)[C@@H](O)CS1: 0.022
CC(=O)N[C@H]1C[C@@H](N)[C@H](O)CS1: 0.000

### C18H24ClO2PS (±0.014 eV)

C[P@](CCl)c1ccc(CC(=O)[C@@]23CCCCC[C@H]2SCO3)cc1: 0.050
C[P@](CCl)c1ccc(CC(=O)[C@]23CCCCC[C@@H]2SCO3)cc1: 0.048
C[P@](CCl)c1ccc(CC(=O)[C@]23CCCCC[C@H]2SCO3)cc1: 0.014
C[P@](CCl)c1ccc(CC(=O)[C@@]23CCCCC[C@@H]2SCO3)cc1: 0.000

### C7H9NO4 (±0.02 eV)

O=C[C@H]1CCC(=O)[C@H]([N+](=O)[O-])C1: 3.828
C#CCOC(=O)[C@H](O)NC(C)=O: 2.245
COC(=O)[C@](O)(C#N)CC(C)=O: 1.270
CO[C@H]1C(=O)NC(=O)[C@@H]1C(C)=O: 0.608
CC(=O)OC[C@H](C#N)CC(=O)O: 0.296
CC(=O)O[C@H]1CC(=O)N(C=O)C1: 0.000